# Enthalpies of homolysis (computed, isolated molecules, 298.15 K, some bonds left out, ±0.5 kcal/mol)

## COC(=O)COC(=O)CF

bond: radicals formed, enthalpy of homolysis (kcal/mol)
C-O: methyl radical ([CH3]) + [O]C(=O)COC(=O)CF, 90.5
C-O: methoxy radical (C[O]) + O=[C]COC(=O)CF, 101.0
C-C: CO[C]=O + [CH2]OC(=O)CF, 91.3
C-O: [CH2]C(=O)OC + [O]C(=O)CF, 85.0
C-O: COC(=O)C[O] + O=[C]CF, 101.2
C-C: COC(=O)CO[C]=O + [CH2]F, 92.4
C-F: [CH2]C(=O)OCC(=O)OC + fluorine atom ([F]), 104.4
C-H: [CH2]OC(=O)COC(=O)CF + hydrogen atom ([H]), 100.1
C-H: COC(=O)[CH]OC(=O)CF + hydrogen atom ([H]), 93.9
C-H: COC(=O)COC(=O)[CH]F + hydrogen atom ([H]), 93.8

## COC(=O)COC(=O)CN(C)C

C-O: methyl radical ([CH3]) + CN(C)CC(=O)OCC([O])=O, 89.3
C-O: methoxy radical (C[O]) + CN(C)CC(=O)OC[C]=O, 100.1
C-C: CO[C]=O + [CH2]OC(=O)CN(C)C, 90.7
C-O: COC(=O)C[O] + CN(C)C[C]=O, 99.4
C-C: COC(=O)CO[C]=O + [CH2]N(C)C, 85.1
C-N: [CH2]C(=O)OCC(=O)OC + C[N]C, 74.2
C-N: C[N]CC(=O)OCC(=O)OC + methyl radical ([CH3]), 79.5
C-H: [CH2]OC(=O)COC(=O)CN(C)C + hydrogen atom ([H]), 99.5
C-H: COC(=O)[CH]OC(=O)CN(C)C + hydrogen atom ([H]), 92.8
C-H: COC(=O)COC(=O)[CH]N(C)C + hydrogen atom ([H]), 81.1
C-H: [CH2]N(C)CC(=O)OCC(=O)OC + hydrogen atom ([H]), 93.1

## COC(=O)COC(=O)CNC(C)=O

C-O: methyl radical ([CH3]) + CC(=O)NCC(=O)OCC([O])=O, 90.5
C-O: methoxy radical (C[O]) + CC(=O)NCC(=O)OC[C]=O, 100.9
C-C: CO[C]=O + [CH2]OC(=O)CNC(C)=O, 91.3
C-O: [CH2]C(=O)OC + CC(=O)NCC([O])=O, 85.3
C-O: COC(=O)C[O] + CC(=O)NC[C]=O, 103.3
C-C: COC(=O)CO[C]=O + [CH2]NC(C)=O, 88.9
C-N: [CH2]C(=O)OCC(=O)OC + CC([NH])=O, 92.2
C-N: COC(=O)COC(=O)C[NH] + acetyl radical (C[C]=O), 96.7
C-C: COC(=O)COC(=O)CN[C]=O + methyl radical ([CH3]), 89.2
C-H: [CH2]OC(=O)COC(=O)CNC(C)=O + hydrogen atom ([H]), 101.0
C-H: COC(=O)[CH]OC(=O)CNC(C)=O + hydrogen atom ([H]), 94.7
C-H: COC(=O)COC(=O)[CH]NC(C)=O + hydrogen atom ([H]), 84.2
N-H: COC(=O)COC(=O)C[N]C(C)=O + hydrogen atom ([H]), 108.7
C-H: [CH2]C(=O)NCC(=O)OCC(=O)OC + hydrogen atom ([H]), 98.5